Bonds broken and formed (computed, gas phase, 298.15 K, bond dissociation enthalpies in kcal/mol, machine-learned potential, ±0.5 kcal/mol):

C#CCC#CCCO + C (methane) -> C#CCC#CCC + CO (methanol)
Broken: C-C in C#CCC#CCCO 77.0, C-H in C (methane) 104.7
Formed: C-C in C#CCC#CCC 78.8, C-H in CO (methanol) 96.0
ΔH = 181.7 - 174.8 = 6.9 kcal/mol

C=C(C)c1ccccc1 (isopropenylbenzene) + O (water) -> C=C(C)O + c1ccccc1 (benzene)
Broken: C-C in C=C(C)c1ccccc1 (isopropenylbenzene) 112.1, O-H in O (water) 118.6
Formed: C-O in C=C(C)O 109.7, C-H in c1ccccc1 (benzene) 112.6
ΔH = 230.7 - 222.3 = 8.4 kcal/mol